# Calculated geometry and vibrations (isolated molecules, Å, at the energy minimum)

## CC(F)(F)[C@H]1CCNCCS1, C7H13F2NS

Harmonic vibrations (cm^-1): 56, 69, 146, 197, 213, 216, 261, 278, 288, 344, 350, 405, 425, 470, 522, 546, 611, 665, 702, 738, 811, 838, 889, 913, 939, 965, 995, 1022, 1027, 1067, 1106, 1146, 1177, 1194, 1218, 1237, 1264, 1277, 1297, 1321, 1339, 1364, 1383, 1395, 1404, 1425, 1457, 1480, 1487, 1490, 1496, 1499, 1521, 3033, 3043, 3048, 3053, 3058, 3068, 3081, 3090, 3097, 3113, 3153, 3172, 3525
Zero-point energy: 529.2 kJ/mol
Entropy at 298.15 K (vibrations below 60 cm^-1 counted as 60): 433.2 J/(mol K)
Rotational constants (GHz): 1.628, 0.695, 0.592

24
CC(F)(F)[C@H]1CCNCCS1 C7H13F2NS
F -1.251 0.634 1.846
N 1.509 1.324 -1.707
H -2.248 -2.476 1.577
C -1.684 -0.465 1.152
H -0.082 0.965 -2.958
H 2.619 0.116 1.323
F -2.912 -0.115 0.644
C -1.878 -1.604 2.112
C 1.813 0.329 0.619
C -0.751 -0.709 -0.032
H -1.748 0.476 -1.485
S 0.897 -1.228 0.519
H 3.174 1.525 -0.522
H -0.936 -1.847 2.593
C 0.336 0.532 -2.050
H 0.670 -0.477 -2.302
H -2.609 -1.304 2.858
H 1.216 2.250 -1.426
H -0.740 1.407 -0.410
H 1.185 1.099 1.066
C -0.776 0.484 -0.992
C 2.412 0.769 -0.718
H 2.918 -0.092 -1.161
H -1.135 -1.592 -0.547

## CO/C=C/C=C/C=C/CF, C8H11FO

Harmonic vibrations (cm^-1): 43, 56, 81, 109, 163, 191, 209, 260, 271, 321, 342, 402, 439, 508, 551, 659, 804, 841, 883, 936, 973, 977, 984, 1017, 1027, 1126, 1161, 1181, 1184, 1206, 1239, 1254, 1277, 1302, 1324, 1329, 1347, 1381, 1416, 1477, 1504, 1514, 1516, 1647, 1692, 1702, 3026, 3053, 3095, 3107, 3136, 3138, 3150, 3162, 3166, 3193, 3196
Zero-point energy: 456.0 kJ/mol
Entropy at 298.15 K (vibrations below 60 cm^-1 counted as 60): 439.3 J/(mol K)
Rotational constants (GHz): 7.645, 0.293, 0.287

21
CO/C=C/C=C/C=C/CF C8H11FO
C -0.097 0.466 -0.490
C 0.645 0.476 -2.801
H 2.368 -1.374 -4.803
O 1.252 0.048 -3.924
H -1.360 1.497 1.634
H 2.730 -1.130 -3.077
H 1.094 -1.082 -1.439
H -2.603 0.006 4.512
C 0.606 -0.132 -1.602
H 1.249 -1.992 -3.563
H 0.278 -1.047 0.925
H -0.576 1.424 -0.666
C -0.903 0.532 1.831
C -1.033 -0.009 3.051
C -1.798 0.643 4.144
H 0.155 1.426 -2.966
H -2.212 1.596 3.818
C 1.938 -1.187 -3.825
H -0.577 -0.967 3.273
F -0.964 0.894 5.235
C -0.193 -0.088 0.734

## CO/C=C/C=C/C=C\CF, C8H11FO

Harmonic vibrations (cm^-1): 36, 56, 75, 86, 178, 193, 220, 249, 271, 323, 389, 406, 436, 523, 606, 674, 757, 830, 874, 936, 975, 980, 989, 1016, 1025, 1055, 1151, 1181, 1184, 1204, 1242, 1258, 1276, 1289, 1327, 1335, 1367, 1394, 1456, 1478, 1504, 1515, 1516, 1639, 1690, 1694, 3025, 3058, 3094, 3122, 3138, 3148, 3165, 3168, 3181, 3193, 3196
Zero-point energy: 456.7 kJ/mol
Entropy at 298.15 K (vibrations below 60 cm^-1 counted as 60): 441.1 J/(mol K)
Rotational constants (GHz): 4.145, 0.342, 0.321

21
CO/C=C/C=C/C=C\CF C8H11FO
C -0.229 0.753 -0.567
C 0.810 -3.148 2.637
H -1.712 2.299 -0.719
H 0.666 0.317 -0.995
H -1.657 -0.991 2.755
C -0.432 2.501 -2.346
O -0.355 -2.480 3.087
H -1.643 0.640 0.976
C -0.757 -1.430 2.345
C -0.177 -0.933 1.239
C -0.834 1.899 -1.214
H 0.401 1.772 -4.176
C 0.726 2.095 -3.186
H 0.983 -3.959 3.334
H 0.724 -1.372 0.832
H 1.319 1.305 -2.732
C -0.742 0.206 0.553
F 1.568 3.189 -3.382
H 1.667 -2.473 2.636
H 0.661 -3.547 1.632
H -0.989 3.355 -2.709

## CO/C=C/C=C\C=C/CF, C8H11FO

Harmonic vibrations (cm^-1): 31, 46, 77, 82, 159, 176, 251, 268, 273, 319, 349, 426, 510, 546, 628, 698, 747, 805, 841, 945, 970, 982, 987, 1004, 1007, 1048, 1107, 1172, 1184, 1209, 1248, 1262, 1270, 1289, 1312, 1364, 1381, 1423, 1472, 1488, 1504, 1514, 1516, 1624, 1686, 1691, 3025, 3054, 3094, 3122, 3152, 3164, 3166, 3183, 3190, 3193, 3215
Zero-point energy: 457.3 kJ/mol
Entropy at 298.15 K (vibrations below 60 cm^-1 counted as 60): 439.8 J/(mol K)
Rotational constants (GHz): 4.638, 0.361, 0.340

21
CO/C=C/C=C\C=C/CF C8H11FO
C 1.188 -0.885 0.185
H -1.388 -0.146 -0.298
C -2.325 1.699 -0.341
C 0.109 1.371 0.088
C 1.177 0.560 0.255
H 0.280 2.435 0.177
C 1.378 -3.674 0.056
H 0.272 -1.413 -0.032
H 2.133 1.028 0.462
F -3.080 3.707 -1.302
H 0.613 -3.537 0.821
H 3.260 -1.046 0.606
H -3.281 1.233 -0.549
H -2.889 3.496 0.679
C -1.239 0.922 -0.198
C -2.366 3.183 -0.226
H -1.377 3.634 -0.240
C 2.334 -1.560 0.385
H 0.968 -3.408 -0.920
H 1.710 -4.706 0.046
O 2.523 -2.892 0.347